Proton affinities (computed, isolated molecules, 298.15 K, ±0.02 eV)

CC(O)c1ccc(C#N)cc1:

ion formed: atom; proton affinity (eV)
CC(O)c1ccc(C#[NH+])cc1: N; 8.557
CC([OH2+])c1ccc(C#N)cc1: O; 8.036

CN(C)CCCC(=O)N=[N+]=[N-]:

C[NH+](C)CCCC(=O)N=[N+]=[N-]: N; 10.315

NS(=O)(=O)C#Cc1nc(F)nc2c1ccc1ccccc12:

NS(=O)(=O)C#Cc1[nH+]c(F)nc2c1ccc1ccccc12: N; 9.258
NS(=O)(=O)C#Cc1nc(F)[nH+]c2c1ccc1ccccc12: N; 9.211
NS(=O)(=[OH+])C#Cc1nc(F)nc2c1ccc1ccccc12: O; 8.077

C=Cc1cccnc1F:

C=Cc1ccc[nH+]c1F: N; 9.283

CC#CC(=O)C1CO1:

CC#CC(=[OH+])C1CO1: O; 8.741
CC#CC(=O)C1C[OH+]1: O; 8.397

C[SiH2]P(C)C:

C[SiH2][PH+](C)C: P; 9.853